**Conformers (computed, gas phase, atoms numbered as in the SMILES, hydrogens last, machine-learned potential, ±0.4 kJ/mol)**

FC(F)N1[C@H](Cl)C[C@@H]2O[C@H](F)C[C@@H]2[C@H]1S[C@H]1CCCSC1

{"conformer": "1", "shape": "F1-C2-N4-C5 86°; C13-C14-S15-C16 -178°; C14-S15-C16-C17 76°; C2 on N4 axial; Cl6 on C5 equatorial; O9 on C8 equatorial; C12 on C13 axial; S15 on C14 axial; S15 on C16 equatorial", "energy_above_the_lowest_kj_per_mol": 0.00}
{"conformer": "2", "shape": "F1-C2-N4-C5 80°; C13-C14-S15-C16 -179°; C14-S15-C16-C17 144°; C2 on N4 axial; Cl6 on C5 equatorial; O9 on C8 equatorial; C12 on C13 axial; S15 on C14 axial; S15 on C16 equatorial", "energy_above_the_lowest_kj_per_mol": 0.97}
{"conformer": "3", "shape": "F1-C2-N4-C5 -61°; C13-C14-S15-C16 -157°; C14-S15-C16-C17 169°", "energy_above_the_lowest_kj_per_mol": 8.97}
{"conformer": "4", "shape": "F1-C2-N4-C5 -59°; C13-C14-S15-C16 -149°; C14-S15-C16-C17 -58°", "energy_above_the_lowest_kj_per_mol": 9.58}

FC1C[C@H]2CCCC[C@@H]2C1

{"conformer": "1", "shape": "C3 on C4 equatorial; C10 on C9 equatorial", "energy_above_the_lowest_kj_per_mol": 0.00}
{"conformer": "2", "shape": "differs in other angles", "energy_above_the_lowest_kj_per_mol": 24.19}

F[C@H]1C[C@@H]2CCCC[C@@H]2C1

{"conformer": "1", "shape": "C3 on C4 axial; C10 on C9 equatorial", "energy_above_the_lowest_kj_per_mol": 0.00}
{"conformer": "2", "shape": "differs in other angles", "energy_above_the_lowest_kj_per_mol": 11.15}
{"conformer": "3", "shape": "differs in other angles", "energy_above_the_lowest_kj_per_mol": 18.44}
{"conformer": "4", "shape": "differs in other angles", "energy_above_the_lowest_kj_per_mol": 24.03}

F[C@@H]1C[C@@H]2CCCC[C@@H]2C1

{"conformer": "1", "shape": "C3 on C4 equatorial; C10 on C9 axial", "energy_above_the_lowest_kj_per_mol": 0.00}
{"conformer": "2", "shape": "differs in other angles", "energy_above_the_lowest_kj_per_mol": 16.60}

F[C@H]1C[C@H]2CCCCC[C@@H]21

{"conformer": "1", "shape": "differs in other angles", "energy_above_the_lowest_kj_per_mol": 0.00}
{"conformer": "2", "shape": "differs in other angles", "energy_above_the_lowest_kj_per_mol": 19.84}

F[C@H]1C[C@H]2CCCO[C@H]2N1

{"conformer": "1", "shape": "C3 on C4 axial; N10 on C9 equatorial", "energy_above_the_lowest_kj_per_mol": 0.00}
{"conformer": "2", "shape": "differs in other angles", "energy_above_the_lowest_kj_per_mol": 8.11}